**Electron affinities of radicals (calculated, gas phase, 298.15 K, ±0.02 eV)**

radical	anion	electron affinity (eV)
CCC(COC)c1cc([N]C)cc2c1CC2	CCC(COC)c1cc([N-]C)cc2c1CC2	1.572
[CH2]C(=O)OCOC(=O)NCF	[CH2-]C(=O)OCOC(=O)NCF	2.228
[O]CCC(=O)OCS	O=C(CC[O-])OCS	2.275
O=C([CH]CO)OCS	O=C([CH-]CO)OCS	2.285
O=C(CCO)OC[S]	O=C(CCO)OC[S-]	2.737
O=C([N]CCO)NCC1CC1	O=C([N-]CCO)NCC1CC1	2.775
O=C([N]CC1CC1)NCCO	O=C([N-]CC1CC1)NCCO	2.871
CC(=O)OCOC(=O)[N]CF	CC(=O)OCOC(=O)[N-]CF	3.363
[O]C(=O)c1csc(-c2ccccc2)n1	O=C([O-])c1csc(-c2ccccc2)n1	3.697
[O]C(=O)c1cccc(C=CC(F)F)c1	O=C([O-])c1cccc(C=CC(F)F)c1	3.893
CC(=Cc1cccc2sncc12)C1=N[N]N=N1	CC(=Cc1cccc2sncc12)c1nn[n-]n1	3.896